**Vibrations, calculated (gas phase, harmonic)**

NC[C@H]1CC[C@H](Cl)C[C@@H](B(O)O)C1, C8H17BClNO2:

Vibrational wavenumbers, cm⁻¹: 23, 56, 80, 96, 120, 140, 163, 205, 215, 240, 280, 299, 347, 352, 382, 425, 481, 526, 531, 571, 592, 607, 688, 708, 764, 826, 845, 849, 882, 896, 936, 951, 970, 1009, 1020, 1035, 1036, 1054, 1102, 1121, 1140, 1167, 1188, 1199, 1213, 1249, 1274, 1278, 1305, 1321, 1338, 1348, 1361, 1370, 1390, 1396, 1409, 1418, 1418, 1426, 1430, 1474, 1483, 1486, 1502, 1512, 1663, 2976, 2998, 3019, 3025, 3027, 3034, 3036, 3064, 3068, 3070, 3074, 3083, 3090, 3514, 3596, 3853, 3892
Zero-point energy: 7.104 eV
Entropy at 298.15 K (vibrations below 60 cm^-1 counted as 60): 495.0 J/(mol K)
Rotational constants (GHz): 0.684, 0.556, 0.373

NC[C@H]1CC[C@@H](Cl)C[C@@H](B(O)O)C1, C8H17BClNO2:

Vibrational wavenumbers, cm⁻¹: 28, 59, 82, 103, 123, 139, 192, 224, 232, 264, 274, 288, 308, 366, 403, 426, 474, 490, 503, 537, 558, 595, 669, 752, 780, 823, 836, 866, 882, 909, 944, 980, 1007, 1021, 1034, 1035, 1048, 1064, 1103, 1109, 1130, 1151, 1170, 1192, 1219, 1239, 1257, 1286, 1307, 1316, 1324, 1339, 1348, 1372, 1386, 1393, 1398, 1402, 1409, 1427, 1430, 1490, 1493, 1504, 1510, 1515, 1659, 2980, 2997, 3003, 3006, 3014, 3034, 3041, 3051, 3053, 3068, 3078, 3093, 3100, 3504, 3591, 3855, 3880
Zero-point energy: 7.101 eV
Entropy at 298.15 K (vibrations below 60 cm^-1 counted as 60): 494.0 J/(mol K)
Rotational constants (GHz): 0.593, 0.550, 0.305

CCO[C@H]1CC[C@H]2C[C@H](F)C[C@@H](N)[C@H]2O1, C11H20FNO2:

Vibrational wavenumbers, cm⁻¹: 42, 68, 81, 110, 138, 146, 167, 200, 237, 255, 265, 285, 320, 349, 380, 386, 399, 442, 488, 526, 562, 590, 661, 711, 718, 820, 823, 848, 868, 876, 890, 905, 911, 949, 968, 983, 1007, 1028, 1050, 1058, 1079, 1090, 1105, 1134, 1136, 1161, 1171, 1175, 1185, 1194, 1220, 1244, 1259, 1281, 1304, 1308, 1332, 1343, 1360, 1367, 1377, 1383, 1383, 1389, 1392, 1400, 1406, 1413, 1420, 1442, 1448, 1474, 1487, 1490, 1493, 1505, 1508, 1536, 1664, 2978, 2999, 3006, 3043, 3045, 3048, 3049, 3054, 3057, 3059, 3061, 3072, 3099, 3102, 3112, 3116, 3127, 3133, 3490, 3574
Zero-point energy: 8.480 eV
Entropy at 298.15 K (vibrations below 60 cm^-1 counted as 60): 498.9 J/(mol K)
Rotational constants (GHz): 0.796, 0.446, 0.435